**Calculated hydrolysis of the C(=O)-N bond with O by substituent (gas phase, 298.15 K, from a machine-learned potential, ±3 kJ/mol)**

substituent: molecule | product | reaction enthalpy (kJ/mol)
- amino: CCCNC(=O)OCN | CCCN + NCOC(=O)O | 36.1
- aminomethyl: CCCNC(=O)OCCN | CCCN + NCCOC(=O)O | 36.8
- tert-butyl: CCCNC(=O)OCC(C)(C)C | CC(C)(C)COC(=O)O + CCCN | 37.5
- benzyl: CCCNC(=O)OCCc1ccccc1 | CCCN + O=C(O)OCCc1ccccc1 | 38.7
- bromo: CCCNC(=O)OCBr | CCCN + O=C(O)OCBr | 39.1
- methoxy: CCCNC(=O)OCOC | CCCN + COCOC(=O)O | 40.5
- ethynyl: C#CCOC(=O)NCCC | C#CCOC(=O)O + CCCN | 41.3
- fluoro: CCCNC(=O)OCF | CCCN + O=C(O)OCF | 44.5